Calculated isomers (gas phase, 298.15 K)

C8H15NS2 (±0.9 kJ/mol):

isomer: relative enthalpy (kJ/mol)
C1C[C@H]2CNC[C@H]2CSCS1: 11.6
C1C[C@H]2CNC[C@@H]2CSCS1: 0.0

C8H15NO4S (±3 kJ/mol):

CC(C)(C)CC(=O)O/N=C/S(C)(=O)=O: 214.9
COC(=O)[C@H]1CCC[C@H](S(C)(=O)=O)N1: 39.2
COC(=O)N1CCC(S(C)(=O)=O)CC1: 10.4
CC(=O)O[C@H]1CCC[C@H](S(C)(=O)=O)N1: 0.0

C11H20N8O3S2 (±1.4 kJ/mol):

CN(c1c[nH]nn1)C1(NS(=O)(=O)[C@H]2CS[C@@H](C(N)=O)C2)NCCN1: 18.4
CN(c1c[nH]nn1)C1(NS(=O)(=O)[C@H]2CS[C@H](C(N)=O)C2)NCCN1: 0.0

C5H8FNO2 (±0.8 kJ/mol):

NC(=O)C/C(O)=C\CF: 2.4
NC(=O)C/C(O)=C/CF: 0.0

C8H14N2O2 (±2 kJ/mol):

O=[N+]([O-])C1CCN(C2CC2)CC1: 432.0
CN(C)[C@H](O)CC(=O)CCC#N: 153.7
CC(=O)N[C@H]1CCN(C)C(=O)C1: 0.0

C7H6N2O4 (±2 kJ/mol):

Oc1oncc1OCc1ccno1: 507.3
COc1oc(O)c(C#N)c1C(N)=O: 221.3
COC(=O)c1ccc(C(=O)O)nn1: 186.5
CC(=O)Oc1ccc(C(=O)O)nn1: 163.7
O=C(O)NC(=O)c1ccnc(O)c1: 0.0